Reaction enthalpies from bond strengths (computed, isolated molecules, 298.15 K, bond dissociation enthalpies in kJ/mol, from a machine-learned potential, ±3 kJ/mol)

CN(C)CC(=O)Nc1cccc(CO)c1 + chlorine, ClCl → CN(C)CC(=O)Nc1cccc(CO)c1Cl + hydrogen chloride, Cl
Broken: C-H in CN(C)CC(=O)Nc1cccc(CO)c1 475.1, Cl-Cl in chlorine, ClCl 242.0
Formed: C-Cl in CN(C)CC(=O)Nc1cccc(CO)c1Cl 411.6, H-Cl in hydrogen chloride, Cl 431.1
ΔH = 717.1 - 842.7 = -125.6 kJ/mol